Binding of pairs of molecules (computed, gas phase, best geometry found, against the relaxed molecules far apart, ±0.1 kcal/mol):

| pair | energy gained on contact (kcal/mol) |
| --- | --- |
| methylammonium, C[NH3+] with 2-pyridone, O=c1cccc[nH]1 | 33.9 |
| CC(C)CCN with hydrogen sulfide, S | 4.6 |
| CC#CCC with toluene, Cc1ccccc1 | 4.1 |
| fluoride, [F-] with butane, CCCC | 12.1 |
| methane, C with ethylene, C=C | 0.7 |
| CCC[C@@H]([SiH3])Br with toluene, Cc1ccccc1 | 5.2 |
| methanethiol, CS with hydrogen fluoride, F | 6.6 |
| O=CCCCCl with ethanol, CCO | 2.7 |
| [C-]#[N+]CN with toluene, Cc1ccccc1 | 5.5 |
| pyrimidine, c1cncnc1 with ammonia, N | 4.4 |
| CC(=O)CCF with acetone, CC(C)=O | 6.8 |
| C[P@@H][SiH3] with acetaldehyde, CC=O | 3.6 |

20
C[NH3+] and O=c1cccc[nH]1, energy gained on contact 33.9 kcal/mol
C -1.80 2.85 -1.56
N -2.21 1.67 -0.74
H -1.09 3.43 -0.98
H -2.67 3.44 -1.81
H -1.32 2.48 -2.46
H -1.34 1.09 -0.49
H -2.87 1.09 -1.25
H -2.67 1.97 0.12
O 0.07 0.57 -0.32
C 0.61 -0.43 0.21
C -0.05 -1.50 0.88
C 0.67 -2.54 1.42
C 2.08 -2.57 1.32
C 2.71 -1.55 0.68
N 1.97 -0.53 0.15
H -1.12 -1.47 0.95
H 0.15 -3.34 1.92
H 2.65 -3.38 1.74
H 3.77 -1.48 0.55
H 2.44 0.23 -0.33

22
CC(C)CCN and S, energy gained on contact 4.6 kcal/mol
C -0.63 0.70 -1.45
C 0.26 0.84 -0.22
C 0.94 2.21 -0.21
C 1.31 -0.26 -0.14
C 0.78 -1.68 -0.10
N -0.12 -1.87 1.05
H -1.35 1.51 -1.50
H -0.02 0.73 -2.36
H -1.18 -0.24 -1.44
H -0.38 0.78 0.67
H 0.20 3.01 -0.24
H 1.58 2.32 -1.09
H 1.55 2.34 0.67
H 1.93 -0.09 0.75
H 1.99 -0.17 -1.00
H 0.21 -1.89 -1.00
H 1.62 -2.37 -0.09
H -0.44 -2.83 1.09
H 0.39 -1.70 1.91
S -3.29 -0.30 1.13
H -2.06 -0.86 1.11
H -3.28 -0.17 2.46